Calculated isomers of C10H18O2 (gas phase, 298.15 K, ±0.9 kJ/mol):

isomer	ΔH relative to the lowest isomer listed (kJ/mol)
CC(=O)CC/C(O)=C\C(C)(C)C	15.9
CC(=O)CC/C(O)=C/C(C)(C)C	0.0